Reaction enthalpies from bond strengths, calculated (isolated molecules, 298.15 K, bond dissociation enthalpies in kcal/mol, ±0.5 kcal/mol):

C[Si](C)(C)CC(=O)C=[N+]=[N-] + hydrogen sulfide, S -> C[Si](C)(C)CS + [N-]=[N+]=CC=O
Broken: C-C in C[Si](C)(C)CC(=O)C=[N+]=[N-] 84.7, S-H in hydrogen sulfide, S 90.9
Formed: C-S in C[Si](C)(C)CS 72.9, C-H in [N-]=[N+]=CC=O 88.6
ΔH = 175.6 - 161.5 = 14.1 kcal/mol

CS(=O)(=O)c1cc(C#N)on1 + chlorine, ClCl -> hydrogen chloride, Cl + N#Cc1cc(S(=O)(=O)CCl)no1
Broken: H-C in CS(=O)(=O)c1cc(C#N)on1 105.5, Cl-Cl in chlorine, ClCl 57.8
Formed: H-Cl in hydrogen chloride, Cl 103.0, C-Cl in N#Cc1cc(S(=O)(=O)CCl)no1 81.9
ΔH = 163.3 - 184.9 = -21.6 kcal/mol

C=CC(Br)CC + ammonia, N -> CCC(N)Br + ethylene, C=C
Broken: C-C in C=CC(Br)CC 99.9, N-H in ammonia, N 107.2
Formed: C-N in CCC(N)Br 90.6, C-H in ethylene, C=C 110.5
ΔH = 207.1 - 201.1 = 6.0 kcal/mol

CCOC(=O)C(O)Cc1ccccc1 + chlorine, ClCl -> CCOC(=O)C(O)(Cl)Cc1ccccc1 + hydrogen chloride, Cl
Broken: C-H in CCOC(=O)C(O)Cc1ccccc1 84.0, Cl-Cl in chlorine, ClCl 57.8
Formed: C-Cl in CCOC(=O)C(O)(Cl)Cc1ccccc1 70.7, H-Cl in hydrogen chloride, Cl 103.0
ΔH = 141.8 - 173.7 = -31.9 kcal/mol